## Geometry and vibrations (calculated, gas phase, Å, at the energy minimum)

### C=CCNc1cccc(Cc2ccccc2)c1, C16H17N

Vibrational wavenumbers, cm⁻¹: 7, 26, 48, 52, 82, 106, 152, 199, 212, 249, 308, 323, 344, 386, 410, 440, 463, 470, 504, 558, 561, 602, 628, 639, 674, 705, 711, 732, 776, 788, 834, 859, 874, 884, 917, 924, 932, 944, 953, 979, 987, 1004, 1007, 1014, 1019, 1028, 1050, 1096, 1100, 1122, 1167, 1171, 1184, 1196, 1198, 1203, 1231, 1276, 1299, 1307, 1314, 1336, 1351, 1362, 1366, 1378, 1455, 1471, 1481, 1487, 1490, 1512, 1532, 1550, 1632, 1642, 1653, 1659, 1692, 2996, 3033, 3071, 3077, 3136, 3162, 3166, 3169, 3170, 3178, 3184, 3193, 3196, 3205, 3213, 3232, 3619
Zero-point energy: 755.3 kJ/mol
Entropy at 298.15 K (vibrations below 60 cm^-1 counted as 60): 519.5 J/(mol K)
Rotational constants (GHz): 0.604, 0.377, 0.268

34
C=CCNc1cccc(Cc2ccccc2)c1 C16H17N
C 1.0771 0.1072 -3.0043
C -1.4070 -1.8478 2.1428
H 1.1673 1.0099 -2.4122
H 3.7981 1.9904 -0.3388
H 1.9787 -0.2839 -3.4531
H 2.5714 4.0209 0.3690
H -3.8040 -2.2000 -0.2371
C 0.7125 1.6694 1.9523
H 3.0442 -0.2364 0.4177
C 1.3963 0.5166 1.5599
H 1.6422 -1.5930 1.7143
H 0.5929 3.8058 1.8441
C -2.6173 -2.2039 1.5490
H -0.1669 -1.4168 -3.7390
C 2.2452 3.0453 0.7004
H -3.3798 -2.6984 2.1348
H -1.2259 -2.0659 3.1867
C -2.8605 -1.9227 0.2161
C -0.0966 -0.5005 -3.1642
C 2.5084 0.6498 0.7332
C 1.1323 2.9231 1.5295
C 2.9328 1.9058 0.3040
H -1.1916 0.8870 -1.9671
C -0.6803 -0.9158 0.0439
H 0.8153 -0.8717 3.0812
H 0.0834 -0.4153 -0.5325
N -2.1489 -1.0021 -1.8974
H -2.0150 0.3543 -3.4319
H -0.1614 1.5762 2.5850
H -3.1316 -0.9921 -2.1074
C 0.9026 -0.8392 1.9937
C -0.4339 -1.2061 1.3860
C -1.3899 0.0168 -2.6037
C -1.8901 -1.2673 -0.5548

### C=CCNc1cccc(N)c1, C9H12N2

Vibrational wavenumbers, cm⁻¹: 57, 71, 131, 191, 217, 229, 280, 303, 361, 424, 449, 466, 536, 542, 583, 600, 661, 680, 697, 749, 773, 845, 850, 895, 944, 960, 971, 1008, 1016, 1038, 1047, 1100, 1130, 1148, 1183, 1246, 1282, 1318, 1322, 1354, 1371, 1400, 1441, 1474, 1489, 1529, 1554, 1646, 1660, 1669, 1698, 2985, 3063, 3146, 3158, 3172, 3182, 3188, 3198, 3246, 3565, 3635, 3667
Zero-point energy: 513.1 kJ/mol
Entropy at 298.15 K (vibrations below 60 cm^-1 counted as 60): 420.5 J/(mol K)
Rotational constants (GHz): 1.862, 0.752, 0.593

23
C=CCNc1cccc(N)c1 C9H12N2
C 0.8290 -1.4145 -2.3960
C -1.4697 0.6749 2.3561
N -1.0827 -1.0625 -0.8567
H -0.1946 2.1964 3.1912
C -1.7144 -0.1783 1.2934
H -2.0160 -1.4326 -0.8593
C -0.3740 1.5312 2.3575
H 2.3403 2.0941 0.6468
N 1.5758 2.4123 1.2190
H 1.0722 -2.3472 -0.5311
C -0.8455 -0.1831 0.1937
H -0.4867 0.2592 -2.3770
C 1.4956 -2.1426 -1.5047
H 1.8996 2.7091 2.1243
H -1.2204 -1.2382 -2.9077
H 1.2666 -1.2119 -3.3678
H -2.1452 0.6761 3.2004
H 0.9504 0.6617 -0.6396
H -2.5714 -0.8387 1.3038
H 2.4716 -2.5444 -1.7336
C 0.4950 1.5261 1.2683
C -0.5327 -0.8176 -2.1716
C 0.2572 0.6704 0.1905

### C=CCNc1cccc(S(C)(=O)=O)c1, C10H13NO2S

Vibrational wavenumbers, cm⁻¹: 28, 53, 63, 105, 115, 156, 196, 214, 249, 268, 303, 311, 320, 367, 431, 434, 441, 496, 538, 546, 585, 605, 675, 693, 699, 776, 802, 875, 884, 906, 915, 945, 975, 978, 990, 1006, 1014, 1035, 1045, 1101, 1120, 1150, 1185, 1190, 1276, 1304, 1318, 1327, 1350, 1362, 1377, 1398, 1442, 1457, 1459, 1464, 1488, 1507, 1545, 1629, 1653, 1698, 2994, 3059, 3072, 3150, 3162, 3165, 3170, 3175, 3198, 3216, 3222, 3248, 3643
Zero-point energy: 570.1 kJ/mol
Entropy at 298.15 K (vibrations below 60 cm^-1 counted as 60): 492.5 J/(mol K)
Rotational constants (GHz): 0.931, 0.434, 0.338

27
C=CCNc1cccc(S(C)(=O)=O)c1 C10H13NO2S
H 2.7310 0.6792 3.2719
H 2.4544 0.0899 1.6061
H 1.3189 -1.1641 -2.1658
H 2.4635 1.8517 1.9479
N -1.1694 -0.7903 -1.9008
C 2.2190 0.8649 2.3302
C -0.4353 0.0231 0.2654
H -1.7626 -2.7445 -2.1758
C -1.1558 -2.1718 -1.4729
H -1.4502 3.6046 -0.7854
H 2.2923 -2.6746 -1.7088
C 1.3382 -2.1742 -1.7807
H -0.4683 3.2058 1.4840
H -0.1487 -0.9653 0.5926
C -0.6070 2.4002 0.7793
C -0.2565 1.1035 1.1239
O 0.1847 1.9033 3.5590
H -1.7958 -0.5779 -2.6555
S 0.4899 0.8012 2.6948
H -1.6397 -2.2776 -0.4944
H 0.2508 -3.7947 -1.0183
C -0.9875 0.2415 -0.9990
H -1.7686 1.7311 -2.3373
O 0.1829 -0.5426 3.0904
C -1.1569 2.6091 -0.4839
C 0.2164 -2.7835 -1.4078
C -1.3397 1.5521 -1.3593

### C=CCNc1cccc([N+](=O)[O-])c1, C9H10N2O2

Vibrational wavenumbers, cm⁻¹: 40, 56, 65, 117, 166, 185, 202, 293, 304, 363, 396, 432, 440, 510, 546, 557, 586, 672, 683, 688, 750, 806, 819, 884, 896, 912, 937, 950, 989, 1010, 1014, 1036, 1046, 1102, 1116, 1152, 1185, 1276, 1302, 1319, 1324, 1370, 1385, 1400, 1444, 1466, 1488, 1516, 1548, 1592, 1635, 1673, 1699, 2993, 3072, 3152, 3163, 3174, 3204, 3243, 3247, 3250, 3648
Zero-point energy: 475.4 kJ/mol
Entropy at 298.15 K (vibrations below 60 cm^-1 counted as 60): 452.3 J/(mol K)
Rotational constants (GHz): 1.203, 0.572, 0.421

23
C=CCNc1cccc([N+](=O)[O-])c1 C9H10N2O2
C -0.3406 -0.5357 0.3537
C -1.0489 -2.4184 -1.0305
C 0.7879 -1.0099 -1.7214
H 2.3020 0.8779 -0.9753
H 2.6336 1.9551 0.9363
N -2.2054 -1.9440 1.0812
O -2.2676 -1.2562 2.0899
O -2.9514 -2.8796 0.8322
H 1.6322 0.7418 1.7006
C 0.6125 2.5470 1.2132
H -0.4293 2.5118 -0.6112
H -1.7168 -3.2503 -1.1783
H 0.6822 2.9837 2.2032
H -0.5059 0.0501 1.2428
C 0.6571 -0.2167 -0.5704
C 1.6438 1.4971 0.9056
H 1.5595 -0.7702 -2.4419
C -1.1592 -1.6251 0.0967
C -0.3421 2.9426 0.3764
N 1.4882 0.8706 -0.3885
C -0.0510 -2.0887 -1.9432
H -1.0543 3.7008 0.6649
H 0.0735 -2.6838 -2.8361

### C=Cc1cccc(NCC(=O)OC)c1, C11H13NO2

Vibrational wavenumbers, cm⁻¹: 32, 40, 54, 67, 120, 150, 166, 186, 204, 243, 256, 289, 366, 427, 449, 474, 540, 556, 568, 605, 616, 674, 711, 726, 768, 802, 861, 892, 917, 918, 971, 983, 1011, 1017, 1031, 1039, 1080, 1108, 1166, 1186, 1186, 1213, 1220, 1243, 1261, 1297, 1314, 1342, 1363, 1397, 1461, 1476, 1488, 1498, 1501, 1508, 1513, 1552, 1632, 1657, 1682, 1801, 2977, 3066, 3069, 3151, 3153, 3159, 3174, 3184, 3186, 3200, 3202, 3244, 3587
Zero-point energy: 581.6 kJ/mol
Entropy at 298.15 K (vibrations below 60 cm^-1 counted as 60): 495.0 J/(mol K)
Rotational constants (GHz): 1.377, 0.303, 0.250

27
C=Cc1cccc(NCC(=O)OC)c1 C11H13NO2
O -0.8935 -2.5799 2.4118
H -1.8505 -0.1578 0.6200
H -0.9050 -1.3088 -0.3154
O -2.7930 -2.3897 1.2283
C 0.5538 1.0308 -0.6826
C -1.5471 -2.0398 1.5564
C -3.3120 -3.5042 1.9664
H 1.7333 3.1491 -3.1222
C 0.9886 2.5034 -2.6706
C 1.4109 1.8565 -1.4215
N 0.1405 -0.3607 1.2659
H -3.3259 -3.2768 3.0285
H 3.3759 2.7077 -1.5311
H -0.3926 2.8967 -4.2052
H 0.5964 -1.0038 1.8945
C 0.9840 0.4265 0.4964
C 2.2971 0.6534 0.9402
H -0.4572 0.8719 -1.0283
H 4.1533 1.6330 0.5626
C 2.7088 2.0722 -0.9651
H -0.9798 1.7407 -2.8970
C -0.1910 2.3699 -3.2847
C -1.0582 -0.9042 0.6946
H 2.6344 0.1884 1.8574
H -2.6985 -4.3848 1.7965
C 3.1442 1.4669 0.2126
H -4.3169 -3.6567 1.5918